Calculated conformers (gas phase, atoms numbered as in the SMILES, hydrogens last, machine-learned potential, ±0.004 eV)

COC(=O)c1sccc1NN:

conformer	shape	ΔE (eV)
1	C1-O2-C3-O4 0°; O2-C3-C5-S6 2°; C8-C9-N10-N11 24°; C9-N10-N11-H18 -144°; hydrogen bond N10-H···O4 2.04 Å	0.000
2	C1-O2-C3-O4 0°; O2-C3-C5-S6 -1°; C8-C9-N10-N11 -24°; C9-N10-N11-H18 -39°; hydrogen bond N10-H···O4 2.08 Å	0.028
3	C1-O2-C3-O4 1°; O2-C3-C5-S6 -178°; C8-C9-N10-N11 27°; C9-N10-N11-H18 -82°	0.121
4	C1-O2-C3-O4 -1°; O2-C3-C5-S6 -12°; C8-C9-N10-N11 141°; C9-N10-N11-H18 77°; hydrogen bond N11-H···O4 2.03 Å	0.174

19
COC(=O)c1sccc1NN conformer 1, 0.000 eV
C -0.30 0.14 -3.64
O -0.71 -0.39 -2.38
C -0.11 0.17 -1.31
O 0.71 1.07 -1.41
C -0.52 -0.41 -0.06
S -1.63 -1.74 0.06
C -1.44 -1.78 1.76
C -0.59 -0.83 2.23
C -0.05 -0.02 1.19
N 0.78 1.05 1.38
N 1.53 1.05 2.58
H -0.50 1.21 -3.67
H -0.90 -0.38 -4.38
H 0.76 -0.03 -3.80
H -1.98 -2.51 2.34
H -0.34 -0.69 3.27
H 1.23 1.38 0.53
H 1.59 2.01 2.90
H 2.47 0.71 2.41

19
COC(=O)c1sccc1NN conformer 2, 0.028 eV
C 1.40 -1.20 -3.20
O 1.08 -1.37 -1.82
C 0.54 -0.29 -1.23
O 0.33 0.75 -1.82
C 0.24 -0.51 0.16
S 0.50 -2.02 0.97
C -0.16 -1.40 2.41
C -0.56 -0.10 2.31
C -0.34 0.43 1.01
N -0.61 1.72 0.64
N -1.56 2.48 1.34
H 2.10 -0.38 -3.34
H 1.84 -2.14 -3.52
H 0.49 -1.00 -3.77
H -0.21 -2.03 3.29
H -0.99 0.45 3.13
H -0.58 1.90 -0.35
H -2.36 1.90 1.59
H -1.15 2.83 2.19

19
COC(=O)c1sccc1NN conformer 3, 0.121 eV
C 2.26 -2.39 0.40
O 1.31 -1.35 0.16
C 0.23 -1.38 0.98
O 0.08 -2.21 1.84
C -0.71 -0.31 0.70
S -2.12 -0.19 1.69
C -2.65 1.18 0.85
C -1.81 1.55 -0.17
C -0.68 0.69 -0.27
N 0.28 0.82 -1.25
N 0.52 2.08 -1.84
H 2.63 -2.34 1.42
H 1.79 -3.36 0.24
H 3.06 -2.23 -0.31
H -3.57 1.66 1.13
H -1.99 2.39 -0.82
H 1.13 0.32 -1.07
H -0.18 2.24 -2.56
H 0.42 2.82 -1.14

19
COC(=O)c1sccc1NN conformer 4, 0.174 eV
C -1.10 -3.22 0.45
O -1.25 -1.80 0.49
C -0.20 -1.11 0.01
O 0.81 -1.66 -0.39
C -0.45 0.32 0.02
S -2.07 0.89 0.30
C -1.63 2.49 -0.11
C -0.31 2.61 -0.43
C 0.39 1.37 -0.35
N 1.73 1.29 -0.66
N 2.61 0.47 0.09
H -0.92 -3.55 -0.57
H -0.28 -3.53 1.08
H -2.04 -3.62 0.82
H -2.37 3.27 -0.07
H 0.16 3.54 -0.70
H 2.15 2.19 -0.83
H 2.45 -0.48 -0.21
H 2.33 0.51 1.07

CCOc1cnc([C@H](N)C(=O)Nc2ccncn2)[nH]1:

conformer	shape	ΔE (eV)
1	C1-C2-O3-C4 -179°; C2-O3-C4-C5 0°; N6-C7-C8-N9 -13°; C7-C8-N9-H27 4°; C7-C8-C10-O11 -59°; hydrogen bond N9-H···N6 2.17 Å; hydrogen bond N12-H···N9 2.08 Å; hydrogen bond N19-H···O11 2.22 Å	0.000
2	C1-C2-O3-C4 -79°; C2-O3-C4-C5 -4°; N6-C7-C8-N9 -13°; C7-C8-N9-H27 123°; C7-C8-C10-O11 -60°; hydrogen bond N9-H···N6 2.17 Å; hydrogen bond N12-H···N9 2.08 Å; hydrogen bond N19-H···O11 2.22 Å	0.041
3	C1-C2-O3-C4 -78°; C2-O3-C4-C5 -4°; N6-C7-C8-N9 -14°; C7-C8-N9-H27 123°; C7-C8-C10-O11 -59°; hydrogen bond N9-H···N6 2.17 Å; hydrogen bond N12-H···N9 2.08 Å; hydrogen bond N19-H···O11 2.21 Å	0.042
4	C1-C2-O3-C4 -78°; C2-O3-C4-C5 -5°; N6-C7-C8-N9 -172°; C7-C8-N9-H27 -140°; C7-C8-C10-O11 139°; hydrogen bond N9-H···O11 2.10 Å; hydrogen bond N12-H···N6 2.06 Å	0.082
5	C1-C2-O3-C4 79°; C2-O3-C4-C5 1°; N6-C7-C8-N9 -173°; C7-C8-N9-H27 -141°; C7-C8-C10-O11 140°; hydrogen bond N9-H···O11 2.09 Å; hydrogen bond N12-H···N6 2.06 Å	0.083

C[Si](C)(C)c1c(C(F)F)c(C(=O)O)cc2nocc12:

conformer	shape	ΔE (eV)
1	C1-Si2-C5-C6 -91°; C5-C6-C7-F8 19°; C6-C10-C11-O12 -30°; C10-C11-O13-H30 176°	0.000
2	C1-Si2-C5-C6 -43°; C5-C6-C7-F8 -29°; C6-C10-C11-O12 -30°; C10-C11-O13-H30 177°	0.026
3	C1-Si2-C5-C6 148°; C5-C6-C7-F8 141°; C6-C10-C11-O12 147°; C10-C11-O13-H30 -179°	0.044
4	C1-Si2-C5-C6 52°; C5-C6-C7-F8 -103°; C6-C10-C11-O12 -47°; C10-C11-O13-H30 176°	0.068
5	C1-Si2-C5-C6 0°; C5-C6-C7-F8 145°; C6-C10-C11-O12 134°; C10-C11-O13-H30 180°	0.072